Reaction thermochemistry (computed, isolated molecules, 298.15 K, ±0.04 eV):

reaction: type, heat of reaction (eV)
CN(C=COC(F)(F)F)COC(F)(F)F + bromine (BrBr) → CN(COC(F)(F)F)C(Br)C(Br)OC(F)(F)F: addition of bromine to the C=C bond, -1.043